Calculated bond dissociation enthalpies (isolated molecules, 298.15 K, some bonds left out, ±0.02 eV)

O=C(CBr)Oc1ccccc1:

{"bond": "C-Br", "radicals_formed": "[CH2]C(=O)Oc1ccccc1 + [Br]", "bond_dissociation_enthalpy_ev": 2.725}
{"bond": "C-O", "radicals_formed": "O=[C]CBr + [O]c1ccccc1", "bond_dissociation_enthalpy_ev": 3.208}
{"bond": "C-O", "radicals_formed": "[O]C(=O)CBr + [c]1ccccc1", "bond_dissociation_enthalpy_ev": 4.374}
{"bond": "C-H", "radicals_formed": "O=C([CH]Br)Oc1ccccc1 + [H]", "bond_dissociation_enthalpy_ev": 4.036}
{"bond": "C-H", "radicals_formed": "O=C(CBr)Oc1[c]cccc1 + [H]", "bond_dissociation_enthalpy_ev": 4.978}
{"bond": "C-H", "radicals_formed": "O=C(CBr)Oc1c[c]ccc1 + [H]", "bond_dissociation_enthalpy_ev": 4.902}
{"bond": "C-H", "radicals_formed": "O=C(CBr)Oc1cc[c]cc1 + [H]", "bond_dissociation_enthalpy_ev": 4.920}

CCCC=Cc1cccc(Br)c1:

{"bond": "C-C", "radicals_formed": "[CH3] + [CH2]CC=Cc1cccc(Br)c1", "bond_dissociation_enthalpy_ev": 3.912}
{"bond": "C-C", "radicals_formed": "[CH2]C + [CH2]C=Cc1cccc(Br)c1", "bond_dissociation_enthalpy_ev": 3.034}
{"bond": "C-C", "radicals_formed": "[CH2]CC + [CH]=Cc1cccc(Br)c1", "bond_dissociation_enthalpy_ev": 4.386}
{"bond": "C-C", "radicals_formed": "[CH]=CCCC + Brc1c[c]ccc1", "bond_dissociation_enthalpy_ev": 5.070}
{"bond": "C-Br", "radicals_formed": "CCCC=Cc1c[c]ccc1 + [Br]", "bond_dissociation_enthalpy_ev": 3.562}
{"bond": "C-H", "radicals_formed": "[CH2]CCC=Cc1cccc(Br)c1 + [H]", "bond_dissociation_enthalpy_ev": 4.394}
{"bond": "C-H", "radicals_formed": "C[CH]CC=Cc1cccc(Br)c1 + [H]", "bond_dissociation_enthalpy_ev": 4.290}
{"bond": "C-H", "radicals_formed": "CC[CH]C=Cc1cccc(Br)c1 + [H]", "bond_dissociation_enthalpy_ev": 3.483}
{"bond": "C-H", "radicals_formed": "CCC[C]=Cc1cccc(Br)c1 + [H]", "bond_dissociation_enthalpy_ev": 4.672}
{"bond": "C-H", "radicals_formed": "CCCC=[C]c1cccc(Br)c1 + [H]", "bond_dissociation_enthalpy_ev": 4.515}
{"bond": "C-H", "radicals_formed": "CCCC=Cc1[c]ccc(Br)c1 + [H]", "bond_dissociation_enthalpy_ev": 4.922}
{"bond": "C-H", "radicals_formed": "CCCC=Cc1c[c]cc(Br)c1 + [H]", "bond_dissociation_enthalpy_ev": 4.888}
{"bond": "C-H", "radicals_formed": "CCCC=Cc1cc[c]c(Br)c1 + [H]", "bond_dissociation_enthalpy_ev": 4.960}
{"bond": "C-H", "radicals_formed": "CCCC=Cc1[c]c(Br)ccc1 + [H]", "bond_dissociation_enthalpy_ev": 4.909}

CN(C=O)CCl:

{"bond": "C-N", "radicals_formed": "[CH3] + O=C[N]CCl", "bond_dissociation_enthalpy_ev": 4.186}
{"bond": "C-N", "radicals_formed": "C[N]CCl + [CH]=O", "bond_dissociation_enthalpy_ev": 4.092}
{"bond": "C-N", "radicals_formed": "C[N]C=O + [CH2]Cl", "bond_dissociation_enthalpy_ev": 4.023}
{"bond": "C-Cl", "radicals_formed": "[CH2]N(C)C=O + [Cl]", "bond_dissociation_enthalpy_ev": 3.390}
{"bond": "C-H", "radicals_formed": "[CH2]N(C=O)CCl + [H]", "bond_dissociation_enthalpy_ev": 4.142}
{"bond": "C-H", "radicals_formed": "CN([C]=O)CCl + [H]", "bond_dissociation_enthalpy_ev": 4.114}
{"bond": "C-H", "radicals_formed": "CN([CH]Cl)C=O + [H]", "bond_dissociation_enthalpy_ev": 4.205}

C=Cc1ccc(C(C)(C)C)cc1:

{"bond": "C-C", "radicals_formed": "[CH]=C + CC(C)(C)c1cc[c]cc1", "bond_dissociation_enthalpy_ev": 5.044}
{"bond": "C-C", "radicals_formed": "C=Cc1cc[c]cc1 + C[C](C)C", "bond_dissociation_enthalpy_ev": 4.281}
{"bond": "C-C", "radicals_formed": "C=Cc1ccc([C](C)C)cc1 + [CH3]", "bond_dissociation_enthalpy_ev": 3.236}
{"bond": "C-H", "radicals_formed": "[CH]=Cc1ccc(C(C)(C)C)cc1 + [H]", "bond_dissociation_enthalpy_ev": 4.810}
{"bond": "C-H", "radicals_formed": "C=[C]c1ccc(C(C)(C)C)cc1 + [H]", "bond_dissociation_enthalpy_ev": 4.481}
{"bond": "C-H", "radicals_formed": "C=Cc1[c]cc(C(C)(C)C)cc1 + [H]", "bond_dissociation_enthalpy_ev": 4.849}
{"bond": "C-H", "radicals_formed": "C=Cc1c[c]c(C(C)(C)C)cc1 + [H]", "bond_dissociation_enthalpy_ev": 4.823}
{"bond": "C-H", "radicals_formed": "[CH2]C(C)(C)c1ccc(C=C)cc1 + [H]", "bond_dissociation_enthalpy_ev": 4.434}

CC(C)c1ccc(Cl)cc1:

{"bond": "C-C", "radicals_formed": "[CH3] + C[CH]c1ccc(Cl)cc1", "bond_dissociation_enthalpy_ev": 3.309}
{"bond": "C-C", "radicals_formed": "C[CH]C + Clc1cc[c]cc1", "bond_dissociation_enthalpy_ev": 4.399}
{"bond": "C-Cl", "radicals_formed": "CC(C)c1cc[c]cc1 + [Cl]", "bond_dissociation_enthalpy_ev": 4.218}
{"bond": "C-H", "radicals_formed": "[CH2]C(C)c1ccc(Cl)cc1 + [H]", "bond_dissociation_enthalpy_ev": 4.405}
{"bond": "C-H", "radicals_formed": "C[C](C)c1ccc(Cl)cc1 + [H]", "bond_dissociation_enthalpy_ev": 3.750}
{"bond": "C-H", "radicals_formed": "CC(C)c1[c]cc(Cl)cc1 + [H]", "bond_dissociation_enthalpy_ev": 4.863}
{"bond": "C-H", "radicals_formed": "CC(C)c1c[c]c(Cl)cc1 + [H]", "bond_dissociation_enthalpy_ev": 4.950}

CC(=O)CNC(=O)NCC(C)=O:

{"bond": "C-C", "radicals_formed": "[CH3] + CC(=O)CNC(=O)NC[C]=O", "bond_dissociation_enthalpy_ev": 3.745}
{"bond": "C-C", "radicals_formed": "C[C]=O + [CH2]NC(=O)NCC(C)=O", "bond_dissociation_enthalpy_ev": 3.410}
{"bond": "C-N", "radicals_formed": "[CH2]C(C)=O + CC(=O)CNC([NH])=O", "bond_dissociation_enthalpy_ev": 3.771}
{"bond": "C-N", "radicals_formed": "CC(=O)C[NH] + CC(=O)CN[C]=O", "bond_dissociation_enthalpy_ev": 4.152}
{"bond": "C-H", "radicals_formed": "[CH2]C(=O)CNC(=O)NCC(C)=O + [H]", "bond_dissociation_enthalpy_ev": 4.176}
{"bond": "C-H", "radicals_formed": "CC(=O)[CH]NC(=O)NCC(C)=O + [H]", "bond_dissociation_enthalpy_ev": 3.462}
{"bond": "N-H", "radicals_formed": "CC(=O)C[N]C(=O)NCC(C)=O + [H]", "bond_dissociation_enthalpy_ev": 4.543}